## Calculated reaction energies (gas phase, 298.15 K, from a machine-learned potential, ±0.6 kcal/mol)

reaction: type, reaction enthalpy (kcal/mol), ΔG (kcal/mol)
CSCOC(=O)C(N)S + methane (C) -> CSCOC(C)=O + NCS: exchange of groups with methane, 3.0, -0.1
CSCOC(=O)C(N)S + methane (C) -> CC(N)S + CSCOC=O: exchange of groups with methane, 7.9, 5.4
CSCOC(=O)C(N)S + chlorine (ClCl) -> CSC(Cl)OC(=O)C(N)S + hydrogen chloride (Cl): chlorination of a saturated carbon, -27.2, -26.4
CSCOC(=O)C(N)S + water (O) -> CSCO + NC(S)C(=O)O: hydrolysis of the C(=O)-O bond, 2.4, 0.8
CSCOC(=O)C(N)SC + hydrogen peroxide (OO) -> CSCOC(=O)C(N)S(C)=O + water (O): oxidation of the sulfur atom with hydrogen peroxide, -52.2, -50.5
CSCOC(=O)C(N)SC + water (O) -> CSC(N)C(=O)O + CSCO: hydrolysis of the C(=O)-O bond, 2.2, 0.6
CSCOC(=O)C(N)SC + hydrogen peroxide (OO) -> CSC(N)C(=O)OCS(C)=O + water (O): oxidation of the sulfur atom with hydrogen peroxide, -48.2, -46.7
CSCOC(=O)C(N)SC + chlorine (ClCl) -> CSC(Cl)OC(=O)C(N)SC + hydrogen chloride (Cl): chlorination of a saturated carbon, -26.3, -25.6